Conformers of C(=C/c1nccc2nnccc12)/Cn1cnnc1Sc1nnc[nH]1 (calculated, isolated molecules, atoms numbered as in the SMILES, hydrogens last, ±0.004 eV):

conformer: shape | relative energy (eV)
- 1: C1-C2-C3-N4 52°; C2-C1-C13-N14 26°; C1-C13-N14-C15 -116°; N17-C18-S19-C20 35°; C18-S19-C20-N21 159°; hydrogen bond N24-H···N17 2.00 Å | 0.000
- 2: C1-C2-C3-N4 -40°; C2-C1-C13-N14 -47°; C1-C13-N14-C15 123°; N17-C18-S19-C20 -55°; C18-S19-C20-N21 -144°; hydrogen bond N24-H···N17 2.14 Å | 0.003
- 3: C1-C2-C3-N4 36°; C2-C1-C13-N14 49°; C1-C13-N14-C15 -124°; N17-C18-S19-C20 58°; C18-S19-C20-N21 143°; hydrogen bond N24-H···N17 2.18 Å | 0.004
- 4: C1-C2-C3-N4 32°; C2-C1-C13-N14 125°; C1-C13-N14-C15 99°; N17-C18-S19-C20 -69°; C18-S19-C20-N21 -136° | 0.030